Dissociation curves, calculated (gas phase, molecules kept rigid in the shapes that they have in contact, zero with the same shapes far apart, from a machine-learned potential, ±0.4 kJ/mol):

C#CC[C@@H](C)Cl and pyridine, c1ccncc1, Cl···C

{"distance_angstrom": 3.52, "interaction_energy_kj_per_mol": -8.8}
{"distance_angstrom": 3.72, "interaction_energy_kj_per_mol": -16.2}
{"distance_angstrom": 3.92, "interaction_energy_kj_per_mol": -18.0}
{"distance_angstrom": 4.12, "interaction_energy_kj_per_mol": -17.0}
{"distance_angstrom": 4.32, "interaction_energy_kj_per_mol": -15.0}
{"distance_angstrom": 4.62, "interaction_energy_kj_per_mol": -11.6}
{"distance_angstrom": 4.92, "interaction_energy_kj_per_mol": -8.7}
{"distance_angstrom": 5.42, "interaction_energy_kj_per_mol": -5.3}
{"distance_angstrom": 5.92, "interaction_energy_kj_per_mol": -3.3}
{"distance_angstrom": 6.92, "interaction_energy_kj_per_mol": -1.4}
{"distance_angstrom": 7.92, "interaction_energy_kj_per_mol": -0.7}
{"distance_angstrom": 9.92, "interaction_energy_kj_per_mol": -0.2}

hydrogen sulfide, S and N-methylacetamide, CNC(C)=O, S···O

{"distance_angstrom": 3.00, "interaction_energy_kj_per_mol": -9.1}
{"distance_angstrom": 3.20, "interaction_energy_kj_per_mol": -17.8}
{"distance_angstrom": 3.40, "interaction_energy_kj_per_mol": -19.8}
{"distance_angstrom": 3.60, "interaction_energy_kj_per_mol": -18.7}
{"distance_angstrom": 3.80, "interaction_energy_kj_per_mol": -16.4}
{"distance_angstrom": 4.10, "interaction_energy_kj_per_mol": -12.7}
{"distance_angstrom": 4.40, "interaction_energy_kj_per_mol": -9.5}
{"distance_angstrom": 4.90, "interaction_energy_kj_per_mol": -5.9}
{"distance_angstrom": 5.40, "interaction_energy_kj_per_mol": -3.8}
{"distance_angstrom": 6.40, "interaction_energy_kj_per_mol": -1.7}
{"distance_angstrom": 7.40, "interaction_energy_kj_per_mol": -0.9}
{"distance_angstrom": 9.40, "interaction_energy_kj_per_mol": -0.3}